Bond strengths (calculated, isolated molecules, 298.15 K, ±0.5 kcal/mol)

**C#Cc1cccnc1**

bond,radicals formed,bond dissociation enthalpy (kcal/mol)
C-H,C#Cc1cc[c]nc1 + [H],107.8
C-H,C#Cc1[c]nccc1 + [H],108.2
C-H,C#Cc1c[c]cnc1 + [H],113.3
C-H,C#Cc1[c]ccnc1 + [H],113.3
C-H,[C]#Cc1cccnc1 + [H],131.6
C-C,[C]#C + [c]1cccnc1,139.7

**C#Cc1cccnc1N**

bond,radicals formed,bond dissociation enthalpy (kcal/mol)
N-H,C#Cc1cccnc1[NH] + [H],97.7
C-H,C#Cc1cc[c]nc1N + [H],107.6
C-N,C#Cc1[c]nccc1 + [NH2],108.2
C-H,C#Cc1[c]ccnc1N + [H],113.3
C-H,C#Cc1c[c]cnc1N + [H],114.7
C-H,[C]#Cc1cccnc1N + [H],125.3
C-C,[C]#C + Nc1[c]cccn1,141.7